Calculated deprotonation enthalpies (gas phase, 298.15 K, from a machine-learned potential, ±0.5 kcal/mol)

**OCCCc1cncnn1**

| ion formed | atom | deprotonation enthalpy (kcal/mol) |
| --- | --- | --- |
| [O-]CCCc1cncnn1 | O | 361.8 |

**O=C1CCCC1C(F)F**

| ion formed | atom | deprotonation enthalpy (kcal/mol) |
| --- | --- | --- |
| O=C1CCC[C-]1C(F)F | C | 350.5 |
| O=C1[CH-]CCC1C(F)F | C | 357.3 |